Calculated positions (bohr), relaxed molecules. Atoms in no particular order

| atom | x (bohr) | y (bohr) | z (bohr) |
| --- | --- | --- | --- |
| H1 | 2.616 | -1.155 | 4.019 |
| N2 | 7.007 | 0.571 | 1.216 |
| H3 | -3.368 | 1.588 | 1.256 |
| H4 | -0.683 | -1.404 | 4.043 |
| C5 | -1.486 | 0.092 | -1.987 |
| N6 | -3.794 | 0.359 | -3.615 |
| H7 | -1.805 | 3.894 | -0.572 |
| H8 | -3.005 | -3.048 | 0.035 |
| H9 | 2.739 | -2.583 | -0.456 |
| H10 | -1.187 | -3.913 | -2.622 |
| O11 | -3.483 | 0.985 | -5.817 |
| C12 | -1.656 | 1.978 | 0.176 |
| C13 | 2.974 | 2.685 | 0.540 |
| C14 | 0.936 | -0.973 | 2.838 |
| H15 | 0.078 | 0.542 | -3.239 |
| H16 | 0.305 | 2.960 | 3.551 |
| C17 | 0.653 | 1.750 | 1.911 |
| N18 | 5.143 | 1.611 | 0.898 |
| H19 | 3.010 | 4.383 | -0.584 |
| C20 | 1.027 | -2.866 | 0.663 |
| H21 | 1.121 | -4.781 | 1.412 |
| O22 | -5.839 | -0.064 | -2.635 |
| C23 | -1.293 | -2.609 | -1.029 |

Bonds of each atom but hydrogen, with their lengths:
N2: N18 2.158
C5: N6 2.837, C12 2.875, H15 2.053, C23 2.872
N6: C5 2.837, O11 2.310, O22 2.307
O11: N6 2.310
C12: H3 2.061, C5 2.875, H7 2.062, C17 2.897
C13: C17 2.853, N18 2.447, H19 2.037
C14: H1 2.062, H4 2.064, C17 2.890, C20 2.885
C17: C12 2.897, C13 2.853, C14 2.890, H16 2.068
N18: N2 2.158, C13 2.447
C20: H9 2.065, C14 2.885, H21 2.058, C23 2.883
O22: N6 2.307
C23: C5 2.872, H8 2.063, H10 2.061, C20 2.883

Double bonds: N2=N18, N6=O22, C13=N18

C5 [C@@H]: H15, N6, C12 clockwise seen from C23

SMILES: [N-]=[N+]=C[C@@H]1CCC[C@@H]([N+](=O)[O-])C1

Atoms in the order of the SMILES: N2, N18, C13, C17, C14, C20, C23, C5, N6, O22, O11, C12


| atom | x (bohr) | y (bohr) | z (bohr) |
| --- | --- | --- | --- |
| H1 | -1.311 | -0.061 | -6.876 |
| O2 | 1.153 | 1.304 | 3.117 |
| C3 | 0.550 | 0.086 | -1.062 |
| O4 | -2.629 | -0.366 | 2.123 |
| H5 | -1.619 | 2.296 | 5.674 |
| H6 | 1.595 | 2.799 | 6.576 |
| C7 | -0.863 | -0.776 | -2.960 |
| O8 | 2.520 | -0.209 | -6.049 |
| C9 | 0.280 | 1.524 | 5.659 |
| H10 | -1.766 | -2.327 | 6.391 |
| C11 | 0.020 | -1.034 | -5.628 |
| C12 | -0.531 | 0.278 | 1.500 |
| H13 | 2.498 | 0.637 | -1.314 |
| H14 | 2.574 | 1.588 | -5.821 |
| H15 | -2.798 | -1.326 | -2.568 |
| S16 | 0.355 | -1.394 | 7.401 |
| H17 | -0.023 | -3.025 | -6.160 |

Bonds of each atom but hydrogen, with their lengths:
O2: C9 2.697, C12 2.550
C3: C7 2.518, C12 2.787, H13 2.040
O4: C12 2.281
C7: C3 2.518, C11 2.822, H15 2.049
O8: C11 2.666, H14 1.812
C9: O2 2.697, H5 2.050, H6 2.048, S16 3.399
C11: H1 2.068, C7 2.822, O8 2.666, H17 2.061
C12: O2 2.550, C3 2.787, O4 2.281
S16: C9 3.399, H10 2.528

Double bonds: C3=C7, O4=C12

C3=C7 E: C12 and C11 on opposite sides

SMILES: O=C(/C=C/CO)OCS

Atoms in the order of the SMILES: O4, C12, C3, C7, C11, O8, O2, C9, S16


| atom | x (bohr) | y (bohr) | z (bohr) |
| --- | --- | --- | --- |
| C1 | 0.852 | 0.664 | 2.420 |
| C2 | 1.562 | 2.421 | 0.600 |
| H3 | -1.449 | -5.377 | -6.100 |
| C4 | -0.281 | -2.701 | -3.421 |
| H5 | 0.373 | -0.096 | 6.370 |
| H6 | -0.070 | -6.678 | -3.343 |
| H7 | 0.236 | -1.195 | 1.837 |
| O8 | -4.370 | -7.087 | -1.276 |
| C9 | 0.931 | 1.289 | 4.975 |
| C10 | 2.433 | 5.440 | 3.920 |
| C11 | 1.720 | 3.674 | 5.734 |
| H12 | 3.460 | 1.989 | -2.934 |
| H13 | 2.908 | 6.196 | -0.030 |
| C14 | 1.535 | 1.836 | -2.204 |
| C15 | -3.883 | -5.593 | -2.914 |
| C16 | 0.536 | -0.647 | -2.868 |
| H17 | 3.049 | 7.304 | 4.489 |
| H18 | -7.199 | -4.426 | -3.135 |
| H19 | 1.783 | 4.154 | 7.718 |
| C20 | -1.293 | -5.190 | -4.054 |
| O21 | -5.620 | -4.073 | -3.978 |
| C22 | 2.352 | 4.815 | 1.374 |
| H23 | 0.433 | 3.281 | -3.182 |

Bonds of each atom but hydrogen, with their lengths:
C1: C2 2.627, H7 2.043, C9 2.632
C2: C1 2.627, C14 2.865, C22 2.637
C4: C16 2.279, C20 2.760
O8: C15 2.270
C9: C1 2.632, H5 2.043, C11 2.624
C10: C11 2.630, H17 2.044, C22 2.623
C11: C9 2.624, C10 2.630, H19 2.042
C14: C2 2.865, H12 2.064, C16 2.758, H23 2.064
C15: O8 2.270, C20 2.858, O21 2.542
C16: C4 2.279, C14 2.758
C20: H3 2.060, C4 2.760, H6 2.053, C15 2.858
O21: C15 2.542, H18 1.824
C22: C2 2.637, C10 2.623, H13 2.046

Double bond: O8=C15
Triple bond: C4#C16
Aromatic bonds: C1:C2, C1:C9, C2:C22, C9:C11, C10:C11, C10:C22

SMILES: O=C(O)CC#CCc1ccccc1

Atoms in the order of the SMILES: O8, C15, O21, C20, C4, C16, C14, C2, C22, C10, C11, C9, C1


| atom | x (bohr) | y (bohr) | z (bohr) |
| --- | --- | --- | --- |
| H1 | -1.810 | 7.257 | -0.531 |
| H2 | 4.472 | 1.300 | 0.788 |
| H3 | -4.455 | 5.398 | 0.430 |
| C4 | -1.525 | 3.367 | -1.446 |
| H5 | -1.683 | -2.882 | 2.923 |
| H6 | -1.597 | 5.190 | 2.112 |
| C7 | -1.661 | -1.023 | -2.099 |
| O8 | -2.469 | 1.123 | -0.683 |
| N9 | 1.970 | -6.161 | -3.456 |
| O10 | -0.143 | 3.590 | -3.238 |
| C11 | 1.126 | -1.654 | -1.571 |
| H12 | 3.953 | 0.142 | 4.046 |
| C13 | 0.326 | -3.347 | 2.908 |
| H14 | -2.881 | -2.555 | -1.485 |
| H15 | 2.301 | -0.288 | -2.563 |
| H16 | -1.925 | -0.687 | -4.111 |
| C17 | 1.753 | -1.583 | 1.220 |
| H18 | 0.509 | -5.295 | 2.258 |
| C19 | -2.409 | 5.458 | 0.241 |
| H20 | 1.027 | -3.233 | 4.836 |
| C21 | 3.484 | 0.044 | 2.060 |
| C22 | 1.637 | -4.161 | -2.640 |

Bonds of each atom but hydrogen, with their lengths:
C4: O8 2.551, O10 2.274, C19 2.828
C7: O8 2.695, C11 2.906, H14 2.052, H16 2.057
O8: C4 2.551, C7 2.695
N9: C22 2.186
O10: C4 2.274
C11: C7 2.906, H15 2.057, C17 2.861, C22 2.773
C13: H5 2.062, C17 2.828, H18 2.062, H20 2.055
C17: C11 2.861, C13 2.828, C21 2.520
C19: H1 2.047, H3 2.056, C4 2.828, H6 2.057
C21: H2 2.042, H12 2.043, C17 2.520
C22: N9 2.186, C11 2.773

Double bonds: C4=O10, C17=C21
Triple bond: N9#C22

C11 [C@@H]: H15, C22, C7 clockwise seen from C17

SMILES: C=C(C)[C@@H](C#N)COC(C)=O

Atoms in the order of the SMILES: C21, C17, C13, C11, C22, N9, C7, O8, C4, C19, O10


| atom | x (bohr) | y (bohr) | z (bohr) |
| --- | --- | --- | --- |
| F1 | 3.910 | 5.205 | -1.068 |
| C2 | 1.955 | 4.591 | 0.404 |
| H3 | -2.336 | -6.534 | 3.754 |
| F4 | 0.258 | 6.447 | 0.223 |
| C5 | 0.872 | 2.162 | -0.332 |
| H6 | 0.165 | -3.177 | -3.032 |
| C7 | -1.117 | -2.256 | -1.708 |
| C8 | -0.026 | 0.168 | -0.941 |
| C9 | -1.597 | -3.930 | 0.441 |
| C10 | -1.990 | -5.315 | 2.198 |
| F11 | 2.781 | 4.546 | 2.783 |
| H12 | -2.877 | -1.904 | -2.721 |

Bonds of each atom but hydrogen, with their lengths:
F1: C2 2.523
C2: F1 2.523, F4 2.521, C5 2.759, F11 2.519
F4: C2 2.521
C5: C2 2.759, C8 2.270
C7: H6 2.060, C8 2.767, C9 2.766, H12 2.061
C8: C5 2.270, C7 2.767
C9: C7 2.766, C10 2.272
C10: H3 2.007, C9 2.272
F11: C2 2.519

Triple bonds: C5#C8, C9#C10

SMILES: C#CCC#CC(F)(F)F

Atoms in the order of the SMILES: C10, C9, C7, C8, C5, C2, F1, F4, F11


| atom | x (bohr) | y (bohr) | z (bohr) |
| --- | --- | --- | --- |
| C1 | 1.185 | -3.852 | 0.289 |
| H2 | -3.861 | -0.994 | 1.236 |
| H3 | 2.731 | -3.436 | 1.586 |
| H4 | -2.740 | 3.513 | 0.483 |
| C5 | -1.902 | -1.539 | 1.559 |
| C6 | 1.567 | 0.914 | -1.092 |
| F7 | -2.272 | 6.720 | -1.417 |
| H8 | -1.153 | -0.496 | 3.169 |
| H9 | -2.586 | -5.512 | 0.639 |
| H10 | -0.688 | 2.868 | -3.810 |
| H11 | 1.821 | -5.224 | -1.100 |
| F12 | 0.180 | 5.532 | 1.689 |
| O13 | 6.091 | 0.793 | 0.130 |
| C14 | -0.034 | -1.392 | -0.702 |
| H15 | -1.119 | -5.194 | 3.634 |
| C16 | 0.456 | 3.309 | -2.151 |
| C17 | 3.964 | 0.866 | -0.428 |
| C18 | -1.281 | -4.381 | 1.756 |
| C19 | -1.217 | 4.668 | -0.282 |
| H20 | -1.060 | -1.793 | -2.453 |
| H21 | 1.915 | 4.641 | -2.735 |

Bonds of each atom but hydrogen, with their lengths:
C1: H3 2.060, H11 2.053, C14 2.919, C18 2.918
C5: H2 2.059, H8 2.059, C14 2.937, C18 2.916
C6: C14 2.834, C16 2.845, C17 2.488
F7: C19 2.571
F12: C19 2.566
O13: C17 2.200
C14: C1 2.919, C5 2.937, C6 2.834, H20 2.069
C16: C6 2.845, H10 2.063, C19 2.853, H21 2.060
C17: C6 2.488, O13 2.200
C18: C1 2.918, C5 2.916, H9 2.057, H15 2.053
C19: H4 2.059, F7 2.571, F12 2.566, C16 2.853

Double bonds: C6=C17, O13=C17

SMILES: O=C=C(CC(F)F)C1CCC1

Atoms in the order of the SMILES: O13, C17, C6, C16, C19, F7, F12, C14, C1, C18, C5


| atom | x (bohr) | y (bohr) | z (bohr) |
| --- | --- | --- | --- |
| O1 | -3.765 | -6.089 | -1.077 |
| H2 | -1.113 | 2.382 | -2.818 |
| O3 | 0.049 | -7.885 | -1.503 |
| C4 | -0.381 | 2.684 | 1.135 |
| H5 | -2.401 | 2.685 | 1.577 |
| H6 | 2.507 | 5.464 | 0.386 |
| H7 | -1.022 | -9.357 | -1.390 |
| C8 | -0.109 | 1.272 | -1.381 |
| C9 | 1.034 | 1.355 | 3.263 |
| H10 | -0.532 | 6.377 | -0.647 |
| H11 | -3.354 | -1.326 | -1.021 |
| C12 | -0.092 | -3.473 | -1.459 |
| C13 | -1.320 | -1.279 | -1.278 |
| C14 | 0.503 | 5.408 | 0.849 |
| H15 | 0.351 | -0.567 | 3.550 |
| H16 | 0.791 | 2.391 | 5.025 |
| H17 | 2.669 | 0.523 | -3.670 |
| H18 | 0.215 | 6.446 | 2.603 |
| O19 | 2.500 | 1.163 | -1.984 |
| H20 | 1.934 | -3.571 | -1.681 |
| H21 | 3.046 | 1.266 | 2.841 |
| C22 | -1.509 | -5.869 | -1.321 |

Bonds of each atom but hydrogen, with their lengths:
O1: C22 2.280
O3: H7 1.824, C22 2.554
C4: H5 2.068, C8 2.898, C9 2.880, C14 2.878
C8: H2 2.075, C4 2.898, C13 2.826, O19 2.680
C9: C4 2.880, H15 2.060, H16 2.058, H21 2.058
C12: C13 2.521, H20 2.040, C22 2.787
C13: C8 2.826, H11 2.051, C12 2.521
C14: C4 2.878, H6 2.058, H10 2.061, H18 2.058
O19: C8 2.680, H17 1.811
C22: O1 2.280, O3 2.554, C12 2.787

Double bonds: O1=C22, C12=C13

C8 [C@@H]: H2, O19, C13 clockwise seen from C4
C13=C12 E: C8 and C22 on opposite sides

SMILES: CC(C)[C@@H](O)/C=C/C(=O)O

Atoms in the order of the SMILES: C14, C4, C9, C8, O19, C13, C12, C22, O1, O3


| atom | x (bohr) | y (bohr) | z (bohr) |
| --- | --- | --- | --- |
| H1 | -9.185 | 2.465 | -2.944 |
| H2 | -3.372 | -1.579 | 0.342 |
| C3 | -3.407 | 0.163 | -0.758 |
| H4 | 1.124 | -5.707 | 0.714 |
| C5 | 4.254 | -1.991 | 0.190 |
| H6 | 0.855 | 5.005 | 3.931 |
| N7 | 1.634 | -1.180 | -0.087 |
| H8 | 4.824 | -1.891 | 2.171 |
| O9 | 2.898 | 2.567 | 1.607 |
| C10 | -1.571 | 2.040 | 0.430 |
| H11 | 1.556 | 6.195 | 0.865 |
| N12 | 2.929 | -6.326 | 0.828 |
| H13 | -6.913 | 1.648 | 0.949 |
| H14 | -2.765 | -0.323 | -2.653 |
| C15 | 4.497 | -4.684 | -0.739 |
| H16 | 6.462 | -5.284 | -0.567 |
| C17 | -7.297 | 1.688 | -2.974 |
| C18 | 1.074 | 1.030 | 0.630 |
| H19 | 3.994 | 5.856 | 3.137 |
| H20 | 5.506 | -0.746 | -0.884 |
| H21 | -2.235 | 2.570 | 2.314 |
| H22 | -6.474 | 1.285 | -4.804 |
| H23 | -1.557 | 3.780 | -0.681 |
| C24 | 2.254 | 5.043 | 2.421 |
| C25 | -6.027 | 1.223 | -0.851 |
| H26 | 2.949 | -8.115 | 0.158 |
| H27 | 3.990 | -4.734 | -2.748 |

Bonds of each atom but hydrogen, with their lengths:
C3: H2 2.061, C10 2.882, H14 2.059, C25 2.828
C5: N7 2.757, H8 2.064, C15 2.859, H20 2.067
N7: C5 2.757, C18 2.390
O9: C18 2.578, C24 2.685
C10: C3 2.882, C18 2.838, H21 2.067, H23 2.064
N12: H4 1.912, C15 2.759, H26 1.910
C15: C5 2.859, N12 2.759, H16 2.062, H27 2.073
C17: H1 2.042, H22 2.047, C25 2.517
C18: N7 2.390, O9 2.578, C10 2.838
C24: H6 2.059, O9 2.685, H11 2.058, H19 2.050
C25: C3 2.828, H13 2.051, C17 2.517

Double bonds: N7=C18, C17=C25

C18=N7 Z: O9 and C5 on the same side

SMILES: C=CCC/C(=N/CCN)OC

Atoms in the order of the SMILES: C17, C25, C3, C10, C18, N7, C5, C15, N12, O9, C24